Enthalpies of isomers (computed, isolated molecules, 298.15 K, from a machine-learned potential, ±0.7 kcal/mol)

**C12H11NO2**

| isomer | ΔH relative to the lowest isomer listed (kcal/mol) |
| --- | --- |
| CC(=O)CC(=O)Cc1ccc(C#N)cc1 | 0.0 |
| Nc1ccc(CC(=O)c2ccco2)cc1 | 7.1 |

**C11H7NO4**

| isomer | ΔH relative to the lowest isomer listed (kcal/mol) |
| --- | --- |
| O=C(O)c1ccc2ccc(C(=O)O)nc2c1 | 0.0 |
| N#Cc1ccc(C(=O)C(=O)CC(=O)O)cc1 | 35.9 |
| CC(=O)OC(=O)C(=O)c1ccc(C#N)cc1 | 37.3 |
| COC(=O)C(=O)C(=O)c1ccc(C#N)cc1 | 56.5 |
| O=C(O)c1cccc2ccc([N+](=O)[O-])cc12 | 76.5 |
| O=c1ccoc(-c2ccc([N+](=O)[O-])cc2)c1 | 112.1 |
| O=C(Oc1ccccc1)[C@H]1Oc2oncc21 | 135.4 |
| CC#CC(=O)C(=O)c1ccc([N+](=O)[O-])cc1 | 146.1 |